# Enthalpies of homolysis (calculated, gas phase, 298.15 K, ±0.02 eV)

## COC(C)=NCC(C)=O

bond: radicals formed; enthalpy of homolysis (eV)
- C-H: [CH2]OC(C)=NCC(C)=O + hydrogen atom, [H]; 4.305
- C-O: methoxy radical, C[O] + C[C]=NCC(C)=O; 4.210
- C-C: CO[C]=NCC(C)=O + methyl radical, [CH3]; 4.159
- C-H: [CH2]C(=NCC(C)=O)OC + hydrogen atom, [H]; 4.154
- C-H: [CH2]C(=O)CN=C(C)OC + hydrogen atom, [H]; 4.151
- C-C: COC(C)=NC[C]=O + methyl radical, [CH3]; 3.659
- C-H: COC(C)=N[CH]C(C)=O + hydrogen atom, [H]; 3.536
- C-N: COC(C)=[N] + [CH2]C(C)=O; 3.212
- C-C: [CH2]N=C(C)OC + acetyl radical, C[C]=O; 3.135
- C-O: methyl radical, [CH3] + CC(=O)CN=C(C)[O]; 3.100

## COC1CSCN1

- C-H: [CH2]OC1CSCN1 + hydrogen atom, [H]; 4.204
- N-H: COC1CSC[N]1 + hydrogen atom, [H]; 4.185
- C-H: CO[C]1CSCN1 + hydrogen atom, [H]; 4.171
- C-H: COC1CS[CH]N1 + hydrogen atom, [H]; 3.963
- C-H: COC1[CH]SCN1 + hydrogen atom, [H]; 3.961
- C-O: methyl radical, [CH3] + [O]C1CSCN1; 3.725
- C-O: methoxy radical, C[O] + [CH]1CSCN1; 3.706